# Enthalpies of isomers (computed, isolated molecules, 298.15 K)

## C11H21F (±0.2 kcal/mol)

{"isomer": "CC[C@@]1(C(C)(C)C)CCC[C@H]1F", "enthalpy_above_the_lowest_of_these_kcal_per_mol": 0.0}
{"isomer": "CC[C@@]1(C(C)(C)C)CCC[C@@H]1F", "enthalpy_above_the_lowest_of_these_kcal_per_mol": 0.9}

## C11H10N2O3 (±0.7 kcal/mol)

{"isomer": "NC(=O)[C@@H]1C(=O)NC(=O)[C@H]1c1ccccc1", "enthalpy_above_the_lowest_of_these_kcal_per_mol": 0.0}
{"isomer": "O=C1CC(=O)N(Cc2ccccc2)C(=O)N1", "enthalpy_above_the_lowest_of_these_kcal_per_mol": 2.9}